Electron affinities of radicals, computed (gas phase, 298.15 K, from a machine-learned potential, ±1.9 kJ/mol):

radical: anion | electron affinity (kJ/mol)
[C]#CCC(C)(C)C=C: [C-]#CCC(C)(C)C=C | 291